# Geometry, computed (gas phase, Å, at the energy minimum)

## CS/C=C/C=C/O, C5H8OS

Rotational constants (GHz): 11.655, 0.644, 0.624

15
C5H8OS
C 1.552 0.877 -2.884
S 0.690 -0.599 -2.307
C -0.051 0.042 -0.860
C -0.126 -0.653 0.286
C -0.850 -0.200 1.454
C -0.913 -0.925 2.578
O -1.560 -0.580 3.720
H 0.851 1.700 -3.010
H 2.341 1.161 -2.194
H 1.986 0.633 -3.851
H -0.529 1.012 -0.952
H 0.372 -1.615 0.349
H -1.352 0.761 1.404
H -0.434 -1.890 2.671
H -1.977 0.277 3.596

## CS/C=C\C=C/O, C5H8OS

Rotational constants (GHz): 3.005, 1.804, 1.457

15
C5H8OS
C 1.411 -0.809 1.152
S 1.656 -0.777 -0.636
C 0.043 -1.128 -1.241
C -1.122 -0.552 -0.888
C -1.414 0.579 -0.023
C -0.699 1.702 0.185
O 0.501 2.040 -0.310
H 2.398 -0.678 1.589
H 0.757 -0.006 1.481
H 1.002 -1.771 1.445
H 0.026 -1.923 -1.974
H -2.003 -1.014 -1.322
H -2.394 0.583 0.434
H -1.109 2.489 0.802
H 0.949 1.264 -0.694

## NCc1ncccc1-c1ccc(C(F)(F)F)cc1, C13H11F3N2

Rotational constants (GHz): 1.021, 0.195, 0.174

29
C13H11F3N2
N -2.062 2.315 -0.877
C -0.777 1.941 -1.479
C -0.852 0.510 -1.939
N -1.452 0.355 -3.126
C -1.567 -0.874 -3.629
C -1.077 -2.004 -2.991
C -0.464 -1.845 -1.759
C -0.354 -0.573 -1.197
C 0.270 -0.419 0.138
C 1.487 -1.044 0.415
C 2.075 -0.932 1.668
C 1.442 -0.192 2.658
C 2.036 -0.088 4.030
F 3.338 -0.389 4.043
F 1.907 1.146 4.534
F 1.435 -0.920 4.894
C 0.225 0.432 2.399
C -0.358 0.319 1.146
H -2.789 2.184 -1.571
H -2.058 3.301 -0.647
H 0.005 2.065 -0.732
H -0.518 2.544 -2.353
H -2.066 -0.951 -4.586
H -1.184 -2.980 -3.443
H -0.090 -2.702 -1.214
H 1.988 -1.606 -0.362
H 3.024 -1.407 1.870
H -0.263 1.004 3.174
H -1.301 0.807 0.936

## COC(=O)[C@@H]1CS[C@]2(N(C)c3cc(N)ncc3C(N)=O)CCC[C@@H]12, C16H22N4O3S

Rotational constants (GHz): 0.417, 0.143, 0.122

46
C16H22N4O3S
C -5.689 0.877 0.821
O -4.302 1.127 0.553
C -3.802 0.428 -0.476
O -4.449 -0.342 -1.139
C -2.326 0.697 -0.659
C -1.981 0.916 -2.141
S -0.274 0.303 -2.437
C -0.078 -0.453 -0.768
N 0.790 0.296 0.140
C 0.390 1.670 0.454
C 2.194 0.188 -0.071
C 2.738 -0.128 -1.306
C 4.130 -0.176 -1.459
N 4.685 -0.538 -2.664
N 4.984 0.089 -0.471
C 4.451 0.383 0.713
C 3.090 0.432 0.995
C 2.745 0.663 2.433
N 1.575 0.128 2.867
O 3.514 1.237 3.186
C 0.292 -1.938 -0.616
C -0.350 -2.313 0.752
C -1.446 -1.247 1.043
C -1.541 -0.558 -0.306
H -5.842 -0.173 1.055
H -5.937 1.502 1.670
H -6.292 1.140 -0.044
H -2.059 1.556 -0.054
H -2.668 0.341 -2.759
H -2.028 1.964 -2.426
H -0.445 1.678 1.152
H 0.122 2.214 -0.456
H 1.222 2.185 0.924
H 2.113 -0.324 -2.164
H 4.130 -0.386 -3.486
H 5.657 -0.295 -2.753
H 5.141 0.582 1.522
H 0.908 -0.212 2.196
H 1.311 0.310 3.818
H 1.361 -2.126 -0.627
H -0.160 -2.497 -1.433
H -0.782 -3.311 0.705
H 0.403 -2.329 1.537
H -2.391 -1.697 1.342
H -1.146 -0.555 1.831
H -1.959 -1.307 -0.988